**Computed enthalpies of isomers (isolated molecules, 298.15 K)**

C8H11F3N2O4 (±0.3 kcal/mol):

| isomer | relative enthalpy (kcal/mol) |
| --- | --- |
| COC(=O)[C@@]1(C(N)=O)CN[C@@H](OC(F)(F)F)C1 | 0.0 |
| COC(=O)[C@@]1(C(N)=O)CN[C@H](OC(F)(F)F)C1 | 0.7 |

C6H9NOS (±0.19 kcal/mol):

| isomer | relative enthalpy (kcal/mol) |
| --- | --- |
| CS[C@@H]1CO[C@H](C#N)C1 | 0.0 |
| CS[C@@H]1CO[C@@H](C#N)C1 | 0.1 |

C9H13ClF2O3S (±0.3 kcal/mol):

| isomer | relative enthalpy (kcal/mol) |
| --- | --- |
| O=S(=O)([C@@H]1CC[C@H]1C(F)F)[C@@]1(Cl)CCCO1 | 0.0 |
| O=S(=O)([C@@H]1CC[C@H]1C(F)F)[C@]1(Cl)CCCO1 | 0.4 |
| O=S(=O)([C@@H]1CC[C@@H]1C(F)F)[C@@]1(Cl)CCCO1 | 3.9 |
| O=S(=O)([C@@H]1CC[C@@H]1C(F)F)[C@]1(Cl)CCCO1 | 4.5 |

C16H23NO3S2 (±0.3 kcal/mol):

| isomer | relative enthalpy (kcal/mol) |
| --- | --- |
| CC(=O)[C@@H]1CCCC[C@H](Sc2ccnc(S(C)(=O)=O)c2)CC1 | 0.0 |
| CC(=O)[C@@H]1CCCC[C@@H](Sc2ccnc(S(C)(=O)=O)c2)CC1 | 0.1 |

C10H14N4O3S (±0.3 kcal/mol):

| isomer | relative enthalpy (kcal/mol) |
| --- | --- |
| C[C@@H](NO)C(=O)c1snnc1[C@H](N)C#CCCO | 0.0 |
| C[C@@H](NO)C(=O)c1snnc1[C@@H](N)C#CCCO | 0.1 |

C9H14BN3O3 (±0.7 kcal/mol):

| isomer | relative enthalpy (kcal/mol) |
| --- | --- |
| NCO[C@@H]1CC[C@H](B(O)O)c2ccnnc21 | 0.0 |
| CO/N=C/c1nc(B(O)O)ccc1N(C)C | 31.8 |

C7H9NO5 (±0.2 kcal/mol):

| isomer | relative enthalpy (kcal/mol) |
| --- | --- |
| COC(=O)/C=N\C(=O)CC(=O)OC | 0.0 |
| COC(=O)/C=N/C(=O)CC(=O)OC | 0.9 |

C6H9F2NO2 (±0.5 kcal/mol):

| isomer | relative enthalpy (kcal/mol) |
| --- | --- |
| CC(=O)NC/C(O)=C/C(F)F | 0.0 |
| N#CCC[C@@H](O)[C@H](O)C(F)F | 9.5 |